## Computed effects of one substituent (gas phase, 298.15 K, machine-learned potential, ±0.02 eV)

### Bond dissociation enthalpy

{"substituent": "phenyl", "molecule": "CC(C)(C)c1ccc(-c2ccccc2)[nH]1", "product": "CC(C)(C)c1c[c]c(-c2ccccc2)[nH]1 + [H]", "bond_dissociation_enthalpy_ev": 5.156}
{"substituent": "mercapto", "molecule": "CC(C)(C)c1ccc(S)[nH]1", "product": "CC(C)(C)c1c[c]c(S)[nH]1 + [H]", "bond_dissociation_enthalpy_ev": 5.160}
{"substituent": "hydroxymethyl", "molecule": "CC(C)(C)c1ccc(CO)[nH]1", "product": "CC(C)(C)c1c[c]c(CO)[nH]1 + [H]", "bond_dissociation_enthalpy_ev": 5.166}
{"substituent": "carboxy", "molecule": "CC(C)(C)c1ccc(C(=O)O)[nH]1", "product": "CC(C)(C)c1c[c]c(C(=O)O)[nH]1 + [H]", "bond_dissociation_enthalpy_ev": 5.206}
{"substituent": "methylsulfonyl", "molecule": "CC(C)(C)c1ccc(S(C)(=O)=O)[nH]1", "product": "CC(C)(C)c1c[c]c(S(C)(=O)=O)[nH]1 + [H]", "bond_dissociation_enthalpy_ev": 5.220}

### Proton affinity

{"substituent": "H", "molecule": "[SiH3]CO[SiH3]", "product": "[SiH3]C[OH+][SiH3]", "proton_affinity_ev": 8.200}
{"substituent": "phenoxy", "molecule": "[SiH3]CO[SiH2]Oc1ccccc1", "product": "[SiH3]C[OH+][SiH2]Oc1ccccc1", "proton_affinity_ev": 8.341}
{"substituent": "4-chlorophenyl", "molecule": "[SiH3]CO[SiH2]c1ccc(Cl)cc1", "product": "[SiH3]C[OH+][SiH2]c1ccc(Cl)cc1", "proton_affinity_ev": 8.485}
{"substituent": "isopropenyl", "molecule": "C=C(C)[SiH2]OC[SiH3]", "product": "C=C(C)[SiH2][OH+]C[SiH3]", "proton_affinity_ev": 8.498}
{"substituent": "2-thienyl", "molecule": "[SiH3]CO[SiH2]c1cccs1", "product": "[SiH3]C[OH+][SiH2]c1cccs1", "proton_affinity_ev": 8.517}